Electron affinities of radicals (calculated, isolated molecules, 298.15 K, ±0.4 kcal/mol)

| radical | anion | electron affinity (kcal/mol) |
| --- | --- | --- |
| N#C[CH]C(N)CS | N#C[CH-]C(N)CS | 43.7 |
| N#CCC(N)C[S] | N#CCC(N)C[S-] | 61.2 |